## Enthalpies of isomers, calculated (gas phase, 298.15 K)

### C6H11NOS (±0.8 kJ/mol)

{"isomer": "C/C(=N/O)[C@H]1CCSC1", "enthalpy_above_the_lowest_of_these_kj_per_mol": 3}
{"isomer": "C/C(=N\\O)[C@H]1CCSC1", "enthalpy_above_the_lowest_of_these_kj_per_mol": 0}

### C14H28N4S2 (±1.3 kJ/mol)

{"isomer": "CCN1[C@H]2C[C@H](S)C[C@@H]2[C@H]2[C@@H](C)[C@@H](NC)[C@@H](NN)S[C@@H]21", "enthalpy_above_the_lowest_of_these_kj_per_mol": 59}
{"isomer": "CCN1[C@H]2C[C@H](S)C[C@@H]2[C@H]2[C@H](C)[C@H](NC)[C@H](NN)S[C@H]21", "enthalpy_above_the_lowest_of_these_kj_per_mol": 42}
{"isomer": "CCN1[C@H]2C[C@H](S)C[C@H]2[C@@H]2[C@H](C)[C@H](NC)[C@H](NN)S[C@H]21", "enthalpy_above_the_lowest_of_these_kj_per_mol": 0}
{"isomer": "CCN1[C@H]2C[C@H](S)C[C@@H]2[C@H]2[C@@H](C)[C@@H](NC)[C@H](NN)S[C@@H]21", "enthalpy_above_the_lowest_of_these_kj_per_mol": 59}

### C6H11NOS (±0.8 kJ/mol)

{"isomer": "C1C[C@H]2OCSC[C@@H]2N1", "enthalpy_above_the_lowest_of_these_kj_per_mol": 11}
{"isomer": "C1C[C@H]2OCSC[C@H]2N1", "enthalpy_above_the_lowest_of_these_kj_per_mol": 0}

### C10H16O (±0.9 kJ/mol)

{"isomer": "C=CC/C=C(/CCO)C1CC1", "enthalpy_above_the_lowest_of_these_kj_per_mol": 5}
{"isomer": "C=CC/C=C(\\CCO)C1CC1", "enthalpy_above_the_lowest_of_these_kj_per_mol": 0}

### C12H14O (±1 kJ/mol)

{"isomer": "C=COC/C=C/Cc1ccccc1", "enthalpy_above_the_lowest_of_these_kj_per_mol": 0}
{"isomer": "C=COC/C=C\\Cc1ccccc1", "enthalpy_above_the_lowest_of_these_kj_per_mol": 6}

### C6H12N2O2 (±1.9 kJ/mol)

{"isomer": "C/N=C(/CCN)CC(=O)O", "enthalpy_above_the_lowest_of_these_kj_per_mol": 37}
{"isomer": "COC[N@]1C[C@H]1NC(C)=O", "enthalpy_above_the_lowest_of_these_kj_per_mol": 171}
{"isomer": "CC(=O)NCC(=O)CCN", "enthalpy_above_the_lowest_of_these_kj_per_mol": 0}